**Reaction enthalpies from bond strengths, calculated (isolated molecules, 298.15 K, bond dissociation enthalpies in kJ/mol, ±2 kJ/mol)**

NCc1ccncc1C(=O)O + chloromethane, CCl -> Cc1cnccc1CN + O=C(O)Cl; broken C-C in NCc1ccncc1C(=O)O 443, C-Cl in chloromethane, CCl 350; formed C-C in Cc1cnccc1CN 431, C-Cl in O=C(O)Cl 352; ΔH 793 - 783 = 10 kJ/mol

2-aminomethylfuran, NCc1ccco1 + water, O -> NCc1ccc(O)o1 + hydrogen, [H][H]; broken C-H in 2-aminomethylfuran, NCc1ccco1 501, O-H in water, O 496; formed C-O in NCc1ccc(O)o1 492, H-H in hydrogen, [H][H] 435; ΔH 997 - 927 = 70 kJ/mol